Calculated bonds broken and formed (gas phase, 298.15 K, bond dissociation enthalpies in kJ/mol, ±2 kJ/mol)

CSCN=CCC(C)C + N → CC(C)CC=NCN + CS; broken C-S in CSCN=CCC(C)C 260.6, N-H in N 448.6; formed C-N in CC(C)CC=NCN 323.9, S-H in CS 360.3; ΔH 709.2 - 684.2 = 25.0 kJ/mol